Calculated reaction energies (gas phase, 298.15 K, machine-learned potential, ±0.9 kcal/mol)

{"reaction": "C=Cc1nc(OC(F)(F)F)nc(C(N)=O)c1N + O (water) = NC(=O)c1nc(OC(F)(F)F)nc(CCO)c1N", "type": "addition of water to the C=C bond", "delta_h_kcal_per_mol": -10.5}
{"reaction": "C=Cc1nc(OC(F)(F)F)nc(C(N)=O)c1N + C (methane) = C=C (ethylene) + Cc1nc(OC(F)(F)F)nc(C(N)=O)c1N", "type": "exchange of groups with methane", "delta_h_kcal_per_mol": 4.6}
{"reaction": "C=Cc1nc(OC(F)(F)F)nc(C(N)=O)c1N + Cl (hydrogen chloride) = CC(Cl)c1nc(OC(F)(F)F)nc(C(N)=O)c1N", "type": "addition of hydrogen chloride to the C=C bond", "delta_h_kcal_per_mol": -15.2}
{"reaction": "C=Cc1nc(OC(F)(F)F)nc(C(N)=O)c1N + C (methane) = C=Cc1nc(OC(F)(F)F)nc(C)c1N + NC=O (formamide)", "type": "exchange of groups with methane", "delta_h_kcal_per_mol": 12.0}
{"reaction": "C=Cc1nc(OC(F)(F)F)nc(C(N)=O)c1N + C=CC=C (1,3-butadiene) = NC(=O)c1nc(OC(F)(F)F)nc(C2CC=CCC2)c1N", "type": "Diels-Alder reaction with 1,3-butadiene", "delta_h_kcal_per_mol": -39.0}
{"reaction": "C=Cc1nc(OC(F)(F)F)nc(C(N)=O)c1N + O (water) = CC(O)c1nc(OC(F)(F)F)nc(C(N)=O)c1N", "type": "addition of water to the C=C bond", "delta_h_kcal_per_mol": -11.4}
{"reaction": "C=Cc1nc(OC(F)(F)F)nc(C(N)=O)c1N + Br (hydrogen bromide) = CC(Br)c1nc(OC(F)(F)F)nc(C(N)=O)c1N", "type": "addition of hydrogen bromide to the C=C bond", "delta_h_kcal_per_mol": -17.9}
{"reaction": "C=Cc1nc(OC(F)(F)F)nc(C(N)=O)c1N + O (water) = C=Cc1nc(OC(F)(F)F)nc(C(=O)O)c1N + N (ammonia)", "type": "hydrolysis of the C(=O)-N bond", "delta_h_kcal_per_mol": 4.5}